# Calculated conformers (isolated molecules, atoms numbered as in the SMILES, hydrogens last, ±0.1 kcal/mol)

## C[S@@](=O)CCCCF

conformer  shape                                                                    relative energy (kcal/mol)
1          C1-S2-C4-C5 176°; S2-C4-C5-C6 62°; C4-C5-C6-C7 53°; C5-C6-C7-F8 52°      0.00
2          C1-S2-C4-C5 -171°; S2-C4-C5-C6 -65°; C4-C5-C6-C7 -178°; C5-C6-C7-F8 62°  0.08
3          C1-S2-C4-C5 -176°; S2-C4-C5-C6 175°; C4-C5-C6-C7 177°; C5-C6-C7-F8 -64°  0.41
4          C1-S2-C4-C5 -172°; S2-C4-C5-C6 -66°; C4-C5-C6-C7 -69°; C5-C6-C7-F8 68°   0.57
5          C1-S2-C4-C5 -64°; S2-C4-C5-C6 -163°; C4-C5-C6-C7 -179°; C5-C6-C7-F8 63°  0.80

## C[S@@](=O)CCCOC(F)(F)F

conformer  shape                                                                                       relative energy (kcal/mol)
1          C1-S2-C4-C5 -170°; S2-C4-C5-C6 -65°; C4-C5-C6-O7 -59°; C5-C6-O7-C8 179°; C6-O7-C8-F9 -179°  0.00
2          C1-S2-C4-C5 -174°; S2-C4-C5-C6 174°; C4-C5-C6-O7 60°; C5-C6-O7-C8 180°; C6-O7-C8-F9 -61°    0.16
3          C1-S2-C4-C5 -67°; S2-C4-C5-C6 -163°; C4-C5-C6-O7 -62°; C5-C6-O7-C8 178°; C6-O7-C8-F9 179°   0.64
4          C1-S2-C4-C5 -169°; S2-C4-C5-C6 -66°; C4-C5-C6-O7 -56°; C5-C6-O7-C8 -100°; C6-O7-C8-F9 177°  0.89
5          C1-S2-C4-C5 -171°; S2-C4-C5-C6 -177°; C4-C5-C6-O7 -60°; C5-C6-O7-C8 180°; C6-O7-C8-F9 -60°  0.98